**Calculated isomers (isolated molecules, 298.15 K)**

C12H17ClOSi (±0.7 kcal/mol)

isomer	ΔH relative to the lowest isomer listed (kcal/mol)
C[Si](C)(C)C/C(O)=C/c1ccc(Cl)cc1	9.0
C[Si](C)(C)CC(=O)Cc1ccc(Cl)cc1	0.0

C9H16O2S (±0.2 kcal/mol)

isomer	ΔH relative to the lowest isomer listed (kcal/mol)
CS[C@@H]1CC[C@H](CC(=O)O)CC1	1.2
CS[C@@H]1CC[C@@H](CC(=O)O)CC1	0.0

C8H12O3 (±0.2 kcal/mol)

isomer	ΔH relative to the lowest isomer listed (kcal/mol)
C=C[C@H](O)OC/C=C\C(C)=O	1.2
C=C[C@H](O)OC/C=C/C(C)=O	0.0

C14H21N5O2 (±0.3 kcal/mol)

isomer	ΔH relative to the lowest isomer listed (kcal/mol)
CO[C@H]1C[C@H]2C[C@H](N(C)c3nnncc3NC(C)=O)[C@@H]2C1	25.0
CO[C@H]1C[C@H]2C[C@@H](N(C)c3nnncc3NC(C)=O)[C@@H]2C1	22.6
CO[C@H]1C[C@@H]2C[C@H](N(C)c3nnncc3NC(C)=O)[C@H]2C1	22.3
CO[C@H]1C[C@H]2C[C@@H](N(C)c3nnncc3NC(C)=O)[C@H]2C1	0.0

C10H17N3O2S (±0.7 kcal/mol)

isomer	ΔH relative to the lowest isomer listed (kcal/mol)
C=CCN(C)[C@](C)(c1cc(O)sn1)N(C)O	54.3
C#CNS(=O)(=O)[C@H]1CN[C@@H]2NCCC[C@H]2C1	32.7
CC(C)[C@](N)(CS(C)(=O)=O)c1ccnnc1	12.4
CO[C@]1(C[C@@H](C)c2c[nH]nc2S)NCCO1	6.5
CC(C)(C)c1cc(NN)cc(S(N)(=O)=O)c1	0.0

C16H16N2 (±0.3 kcal/mol)

isomer	ΔH relative to the lowest isomer listed (kcal/mol)
C(=N/c1ccccc1)/c1cc2c(cn1)CCCC2	4.6
C(=N\c1ccccc1)/c1cc2c(cn1)CCCC2	0.0

C17H28O3 (±0.9 kcal/mol)

isomer	ΔH relative to the lowest isomer listed (kcal/mol)
C=C[C@H]1OCC[C@](O)(/C=C/C2CCCCCCC2)[C@H]1O	44.0
O=C(O[C@H]1CCOC[C@@H]2CCCC[C@H]2C1)C1CCCC1	0.0

C8H9F3O (±0.2 kcal/mol)

isomer	ΔH relative to the lowest isomer listed (kcal/mol)
CO[C@@H]1C=C[C@@H](C(F)(F)F)C=C1	0.1
CO[C@@H]1C=C[C@H](C(F)(F)F)C=C1	0.0